Computed tautomers (gas phase, 298.15 K, from a machine-learned potential, ±0.5 kcal/mol)

tautomer A                         tautomer B                             ΔH (A to B) (kcal/mol)  ΔG (A to B) (kcal/mol)
O=C(Nc1ncn[nH]1)C1CCCCc2nn[nH]c21  OC(=Nc1ncn[nH]1)C1=C2NNN=C2CCCC1       26.2                    26.5
O=C(Nc1ncn[nH]1)C1CCCCc2nn[nH]c21  O=C(N=c1[nH]cn[nH]1)C1CCCCc2nn[nH]c21  5.1                     5.3
O=C(Nc1ncn[nH]1)C1CCCCc2nn[nH]c21  OC(Nc1nnc[nH]1)=C1CCCCc2nn[nH]c21      26.9                    26.5
O=C(Nc1ncn[nH]1)C1CCCCc2nn[nH]c21  O=C(Nc1nnc[nH]1)C1CCCCc2[nH]nnc21      3.2                     3.2
CC(=O)CSC(=O)Cc1ccc(C)cc1          CC(O)=CSC(O)=Cc1ccc(C)cc1              21.1                    21.7
CC(=O)CSC(=O)Cc1ccc(C)cc1          C=C(O)CSC(=O)Cc1ccc(C)cc1              9.2                     10.5
CC(=O)CSC(=O)Cc1ccc(C)cc1          CC(O)=CSC(=O)Cc1ccc(C)cc1              6.7                     7.2
CC(=O)CSC(=O)Cc1ccc(C)cc1          CC(=O)CSC(O)=Cc1ccc(C)cc1              12.6                    13.2
CSCOCCc1cc(C=NO)ccc1C              C=c1ccc(=CNO)cc1CCOCSC                 34.1                    33.5
CSCOCCc1cc(C=NO)ccc1C              CSCOCCc1cc(CN=O)ccc1C                  17.1                    16.6
CC(C)CC(O)C[N+](=O)[O-]            CC(C)CC(O)C=[N+]([O-])O                14.0                    14.2
NNc1nccnc1S                        N=NC1NC=CN=C1S                         28.0                    27.9
NNc1nccnc1S                        N=NC1NC=CNC1=S                         21.0                    21.3
NNc1nccnc1S                        NNc1ncc[nH]c1=S                        -3.5                    -3.7
NNc1nccnc1S                        NN=c1[nH]cc[nH]c1=S                    8.4                     8.8
C#Cc1ncnc2c1NC(C(C)=O)C(C=C)C2     C#Cc1ncnc2c1NC(=C(C)O)C(C=C)C2         7.7                     7.1
C#Cc1ncnc2c1NC(C(C)=O)C(C=C)C2     C#Cc1ncnc2c1NC(C(C)O)=C(C=C)C2         3.4                     3.4
C#Cc1ncnc2c1NC(C(C)=O)C(C=C)C2     C#Cc1ncnc2c1NC(C(=C)O)C(C=C)C2         11.7                    12.1
C#Cc1ncnc2c1NC(C(C)=O)C(C=C)C2     C#Cc1ncnc2c1N=C(C(C)O)C(C=C)C2         7.7                     8.3
CNC(=O)c1cccc(O)c1                 CN=C(O)C1=CC=CC(=O)C1                  30.5                    30.2
CNC(=O)c1cccc(O)c1                 CN=C(O)c1cccc(O)c1                     13.8                    14.3
CNC(=O)c1cccc(O)c1                 CNC(=O)C1=CC=CC(=O)C1                  18.1                    17.1
CC#CC(O)CCC(=O)O                   CC#CC(O)CC=C(O)O                       21.9                    22.3
O=C(O)CC=C(C1CC1)[N+](=O)[O-]      O=[N+]([O-])C(=CC=C(O)O)C1CC1          17.2                    17.1
O=C(O)C(CCO)C(=O)O                 O=C(O)C(CCO)=C(O)O                     4.5                     4.9
CC(C)C(N)C(=O)NCCN                 CC(C)=C(N)C(O)NCCN                     27.4                    26.7
CC(C)C(N)C(=O)NCCN                 CC(C)C(N)C(O)=NCCN                     13.5                    13.9
CC(C)C(N)C(=O)NCCN                 CC(C)C(N)=C(O)NCCN                     25.2                    25.7
CC(C)C(N)C(=O)NCCN                 CC(C)C(=N)C(O)NCCN                     21.8                    21.7
COC(=O)CC(=O)C(=O)O                COC(=O)C=C(O)C(=O)O                    -2.4                    -1.5
COC(=O)CC(=O)C(=O)O                COC(O)=CC(=O)C(=O)O                    3.5                     4.7